Computed bonds broken and formed (isolated molecules, 298.15 K, bond dissociation enthalpies in kcal/mol, from a machine-learned potential, ±0.6 kcal/mol):

CN(CCCl)C(=O)CC1CO1 + CCl → CCN(C)C(=O)CC1CO1 + ClCCl
Broken: C-C in CN(CCCl)C(=O)CC1CO1 81.2, C-Cl in CCl 83.6
Formed: C-C in CCN(C)C(=O)CC1CO1 82.0, C-Cl in ClCCl 78.8
ΔH = 164.8 - 160.8 = 4.0 kcal/mol